**Calculated effects of one substituent (isolated molecules, 298.15 K, ±0.019 eV)**

Bond dissociation enthalpy:

substituent        molecule                        product                                  bond dissociation enthalpy (eV)
H                  C1CNN=N1                        [CH]1CNN=N1 + [H]                        3.590
4-cyanophenyl      N#Cc1ccc(N2CCN=N2)cc1           N#Cc1ccc(N2C[CH]N=N2)cc1 + [H]           3.493
carboxymethyl      O=C(O)CN1CCN=N1                 O=C(O)CN1C[CH]N=N1 + [H]                 3.562
cyclopropyl        C1CN(C2CC2)N=N1                 [CH]1CN(C2CC2)N=N1 + [H]                 3.585
fluoromethyl       FCN1CCN=N1                      FCN1C[CH]N=N1 + [H]                      3.613
dimethylamino      CN(C)N1CCN=N1                   CN(C)N1C[CH]N=N1 + [H]                   3.596
dimethylphosphino  CP(C)N1CCN=N1                   CP(C)N1C[CH]N=N1 + [H]                   3.519
4-chlorophenyl     Clc1ccc(N2CCN=N2)cc1            Clc1ccc(N2C[CH]N=N2)cc1 + [H]            3.481
amino              NN1CCN=N1                       NN1C[CH]N=N1 + [H]                       3.616
nitro              O=[N+]([O-])N1CCN=N1            O=[N+]([O-])N1C[CH]N=N1 + [H]            3.667
2-oxopropyl        CC(=O)CN1CCN=N1                 CC(=O)CN1C[CH]N=N1 + [H]                 3.564
methoxycarbonyl    COC(=O)N1CCN=N1                 COC(=O)N1C[CH]N=N1 + [H]                 3.563
methylsulfonyl     CS(=O)(=O)N1CCN=N1              CS(=O)(=O)N1C[CH]N=N1 + [H]              3.633
methylsulfinyl     CS(=O)N1CCN=N1                  CS(=O)N1C[CH]N=N1 + [H]                  3.584
4-nitrophenyl      O=[N+]([O-])c1ccc(N2CCN=N2)cc1  O=[N+]([O-])c1ccc(N2C[CH]N=N2)cc1 + [H]  3.495
bromo              BrN1CCN=N1                      BrN1C[CH]N=N1 + [H]                      3.652
acetamido          CC(=O)NN1CCN=N1                 CC(=O)NN1C[CH]N=N1 + [H]                 3.641
4-methylphenyl     Cc1ccc(N2CCN=N2)cc1             Cc1ccc(N2C[CH]N=N2)cc1 + [H]             3.470
propynyl           CC#CN1CCN=N1                    CC#CN1C[CH]N=N1 + [H]                    3.551
chloromethyl       ClCN1CCN=N1                     ClCN1C[CH]N=N1 + [H]                     3.608

substituent      molecule                product                     bond dissociation enthalpy (eV)
amino            CCOC(=O)C(N)N           CCO[C]=O + N[CH]N           3.674
fluoro           CCOC(=O)C(N)F           CCO[C]=O + N[CH]F           3.892
ethyl            CCOC(=O)C(N)CC          CCO[C]=O + CC[CH]N          3.758
tert-butyl       CCOC(=O)C(N)C(C)(C)C    CCO[C]=O + CC(C)(C)[CH]N    3.730
ethynyl          C#CC(N)C(=O)OCC         C#C[CH]N + CCO[C]=O         3.138
isopropyl        CCOC(=O)C(N)C(C)C       CCO[C]=O + CC(C)[CH]N       3.754
acetoxy          CCOC(=O)C(N)OC(C)=O     CCO[C]=O + CC(=O)O[CH]N     3.790
trifluoromethyl  CCOC(=O)C(N)C(F)(F)F    CCO[C]=O + N[CH]C(F)(F)F    3.565
acetamido        CCOC(=O)C(N)NC(C)=O     CCO[C]=O + CC(=O)N[CH]N     3.664
dimethylamino    CCOC(=O)C(N)N(C)C       CCO[C]=O + CN(C)[CH]N       3.664
benzyl           CCOC(=O)C(N)Cc1ccccc1   CCO[C]=O + N[CH]Cc1ccccc1   3.753
chloro           CCOC(=O)C(N)Cl          CCO[C]=O + N[CH]Cl          3.766
carboxy          CCOC(=O)C(N)C(=O)O      CCO[C]=O + N[CH]C(=O)O      3.100
H                CCOC(=O)CN              CCO[C]=O + [CH2]N           3.748
phenyl           CCOC(=O)C(N)c1ccccc1    CCO[C]=O + N[CH]c1ccccc1    3.190
vinyl            C=CC(N)C(=O)OCC         C=C[CH]N + CCO[C]=O         3.062
methoxycarbonyl  CCOC(=O)C(N)C(=O)OC     CCO[C]=O + COC(=O)[CH]N     3.092
methylsulfonyl   CCOC(=O)C(N)S(C)(=O)=O  CCO[C]=O + CS(=O)(=O)[CH]N  3.519
mercapto         CCOC(=O)C(N)S           CCO[C]=O + N[CH]S           3.593
hydroxy          CCOC(=O)C(N)O           CCO[C]=O + N[CH]O           3.822

Hydrogenation of the C=O bond with [H][H]:

substituent     molecule                 product                 reaction enthalpy (eV)
H               NC(=O)CC=O               NC(=O)CCO               -0.850
vinyl           C=CC(=O)CC(N)=O          C=CC(O)CC(N)=O          -0.630
carboxy         NC(=O)CC(=O)C(=O)O       NC(=O)CC(O)C(=O)O       -1.063
benzyl          NC(=O)CC(=O)Cc1ccccc1    NC(=O)CC(O)Cc1ccccc1    -0.746
aminomethyl     NCC(=O)CC(N)=O           NCC(O)CC(N)=O           -0.749
trimethylsilyl  C[Si](C)(C)C(=O)CC(N)=O  C[Si](C)(C)C(O)CC(N)=O  -0.820